# Computed reaction thermochemistry (isolated molecules, 298.15 K, ±0.6 kcal/mol)

{"reaction": "C1CC2NCSC2C1 + chlorine (ClCl) ⇌ ClC1NC2CCCC2S1 + hydrogen chloride (Cl)", "type": "chlorination of a saturated carbon", "delta_h_kcal_per_mol": -32.1, "gibbs_energy_of_reaction_kcal_per_mol": -31.2, "log10_k": 22.9}